Proton affinities, computed (gas phase, 298.15 K, ±2 kJ/mol)

CSc1cccc(NCNC(C)=O)c1:

ion formed	atom	proton affinity (kJ/mol)
CSc1cccc([NH2+]CNC(C)=O)c1	N	939
CSc1cccc(NCNC(C)=[OH+])c1	O	921
C[SH+]c1cccc(NCNC(C)=O)c1	S	886

COc1ccc2cccc(C(F)(F)F)c2c1:

ion formed	atom	proton affinity (kJ/mol)
C[OH+]c1ccc2cccc(C(F)(F)F)c2c1	O	776

O=CCNS(=O)(=O)CC(=O)O:

ion formed	atom	proton affinity (kJ/mol)
O=C(O)CS(=O)(=O)NCC=[OH+]	O	836
O=CCNS(=O)(=[OH+])CC(=O)O	O	832
O=CCNS(=O)(=O)CC(O)=[OH+]	O	826